**Conformers (computed, isolated molecules, atoms numbered as in the SMILES, hydrogens last, machine-learned potential, ±0.4 kJ/mol)**

**OB(O)NCc1ccccc1**

{"conformer": "1", "shape": "H12-O1-B2-O3 3°; O1-B2-O3-H13 -171°; O1-B2-N4-C5 -170°; B2-N4-C5-C6 -56°; N4-C5-C6-C7 131°", "delta_e_kj_per_mol": 0.0}
{"conformer": "2", "shape": "H12-O1-B2-O3 4°; O1-B2-O3-H13 2°; O1-B2-N4-C5 0°; B2-N4-C5-C6 -109°; N4-C5-C6-C7 -123°", "delta_e_kj_per_mol": 7.9}
{"conformer": "3", "shape": "H12-O1-B2-O3 4°; O1-B2-O3-H13 2°; O1-B2-N4-C5 -3°; B2-N4-C5-C6 -102°; N4-C5-C6-C7 -111°", "delta_e_kj_per_mol": 8.2}
{"conformer": "4", "shape": "H12-O1-B2-O3 1°; O1-B2-O3-H13 0°; O1-B2-N4-C5 5°; B2-N4-C5-C6 85°; N4-C5-C6-C7 -132°", "delta_e_kj_per_mol": 12.3}

**C=C/C=C/c1ccc(C(F)(F)F)cc1**

{"conformer": "1", "shape": "C1-C2-C3-C4 179°; C3-C4-C5-C6 -6°; C7-C8-C9-F10 -100°", "delta_e_kj_per_mol": 0.0}
{"conformer": "2", "shape": "C1-C2-C3-C4 -31°; C3-C4-C5-C6 -15°; C7-C8-C9-F10 -99°", "delta_e_kj_per_mol": 13.1}

**C=C/C=C\c1ccc(C(F)(F)F)cc1**

{"conformer": "1", "shape": "C1-C2-C3-C4 -175°; C3-C4-C5-C6 41°; C7-C8-C9-F10 163°", "delta_e_kj_per_mol": 0.0}
{"conformer": "2", "shape": "C1-C2-C3-C4 -40°; C3-C4-C5-C6 -47°; C7-C8-C9-F10 -91°", "delta_e_kj_per_mol": 16.6}

**C[C@H](CC1CC1)OC(=O)CN(C)C**

{"conformer": "1", "shape": "C1-C2-C3-C4 178°; C2-C3-C4-C5 -151°; C1-C2-O7-C8 -83°; C2-O7-C8-O9 0°; O7-C8-C10-N11 177°", "delta_e_kj_per_mol": 0.0}
{"conformer": "2", "shape": "C1-C2-C3-C4 -70°; C2-C3-C4-C5 -161°; C1-C2-O7-C8 -163°; C2-O7-C8-O9 3°; O7-C8-C10-N11 179°", "delta_e_kj_per_mol": 0.4}
{"conformer": "3", "shape": "C1-C2-C3-C4 69°; C2-C3-C4-C5 78°; C1-C2-O7-C8 -156°; C2-O7-C8-O9 -1°; O7-C8-C10-N11 179°", "delta_e_kj_per_mol": 0.7}
{"conformer": "4", "shape": "C1-C2-C3-C4 174°; C2-C3-C4-C5 157°; C1-C2-O7-C8 -88°; C2-O7-C8-O9 -1°; O7-C8-C10-N11 175°", "delta_e_kj_per_mol": 1.7}
{"conformer": "5", "shape": "C1-C2-C3-C4 70°; C2-C3-C4-C5 79°; C1-C2-O7-C8 -155°; C2-O7-C8-O9 3°; O7-C8-C10-N11 -129°", "delta_e_kj_per_mol": 1.9}

**CSC/C=C/C(=O)CCO**

{"conformer": "1", "shape": "C1-S2-C3-C4 68°; S2-C3-C4-C5 -112°; C4-C5-C6-O7 178°; C5-C6-C8-C9 -177°; C6-C8-C9-O10 -64°; hydrogen bond O10-H···O7 2.15 Å", "delta_e_kj_per_mol": 0.0}
{"conformer": "2", "shape": "C1-S2-C3-C4 66°; S2-C3-C4-C5 -113°; C4-C5-C6-O7 -3°; C5-C6-C8-C9 -177°; C6-C8-C9-O10 -63°; hydrogen bond O10-H···O7 2.15 Å", "delta_e_kj_per_mol": 2.3}
{"conformer": "3", "shape": "C1-S2-C3-C4 -71°; S2-C3-C4-C5 -112°; C4-C5-C6-O7 2°; C5-C6-C8-C9 178°; C6-C8-C9-O10 63°; hydrogen bond O10-H···O7 2.16 Å", "delta_e_kj_per_mol": 8.1}
{"conformer": "4", "shape": "C1-S2-C3-C4 73°; S2-C3-C4-C5 115°; C4-C5-C6-O7 179°; C5-C6-C8-C9 -177°; C6-C8-C9-O10 -64°; hydrogen bond O10-H···O7 2.15 Å", "delta_e_kj_per_mol": 8.1}
{"conformer": "5", "shape": "C1-S2-C3-C4 -169°; S2-C3-C4-C5 -116°; C4-C5-C6-O7 179°; C5-C6-C8-C9 177°; C6-C8-C9-O10 64°; hydrogen bond O10-H···O7 2.14 Å", "delta_e_kj_per_mol": 8.1}

**CC(C)(C)COCC=O**

{"conformer": "1", "shape": "C1-C2-C5-O6 61°; C2-C5-O6-C7 -179°; C5-O6-C7-C8 -178°; O6-C7-C8-O9 -178°", "delta_e_kj_per_mol": 0.0}
{"conformer": "2", "shape": "C1-C2-C5-O6 -60°; C2-C5-O6-C7 -179°; C5-O6-C7-C8 75°; O6-C7-C8-O9 -162°", "delta_e_kj_per_mol": 1.5}
{"conformer": "3", "shape": "C1-C2-C5-O6 60°; C2-C5-O6-C7 180°; C5-O6-C7-C8 -75°; O6-C7-C8-O9 2°", "delta_e_kj_per_mol": 2.0}
{"conformer": "4", "shape": "C1-C2-C5-O6 -180°; C2-C5-O6-C7 -177°; C5-O6-C7-C8 76°; O6-C7-C8-O9 -1°", "delta_e_kj_per_mol": 2.0}
{"conformer": "5", "shape": "C1-C2-C5-O6 60°; C2-C5-O6-C7 -180°; C5-O6-C7-C8 -180°; O6-C7-C8-O9 0°", "delta_e_kj_per_mol": 6.2}